Isomers, calculated (isolated molecules, 298.15 K)

C7H12O3 (±0.8 kJ/mol):

isomer                       relative enthalpy (kJ/mol)
CC(=O)O[C@@H](C)C[C@H]1CO1   0
CC(=O)O[C@@H](C)C[C@@H]1CO1  1

C6H14N2O (±1.7 kJ/mol):

isomer                    relative enthalpy (kJ/mol)
NN[C@@H]1CCCCCO1          186
CN(C)[C@@H]1CO[C@H](N)C1  141
CCC(=N)OCN(C)C            126
NCN1CCC(O)CC1             100
COC/N=C/CN(C)C            233
CCN(C)C(=O)CCN            54
CNC(=O)NCC(C)C            0
CO[C@@H]1CC[C@H](CN)N1    124